Reaction thermochemistry (calculated, gas phase, 298.15 K, ±0.6 kcal/mol):

| reaction | type | reaction enthalpy (kcal/mol) | Gibbs energy of reaction (kcal/mol) |
| --- | --- | --- | --- |
| C=C(C)C(N)(O)CP(C)C + C = C=C(C)C(N)O + CCP(C)C | exchange of groups with methane | 8.5 | 4.9 |
| C=C(C)C(N)(O)CP(C)C + Br = CP(C)CC(N)(O)C(C)(C)Br | addition of hydrogen bromide to the C=C bond | -20.4 | -9.1 |
| C=C(C)C(N)(O)CP(C)C + [H][H] = CC(C)C(N)(O)CP(C)C | hydrogenation of the C=C bond | -27.7 | -19.5 |
| C=C(C)C(N)(O)CP(C)C + C=CC=C = CP(C)CC(N)(O)C1(C)CC=CCC1 | Diels-Alder reaction with 1,3-butadiene | -36.4 | -21.0 |
| C1Cc2n[nH]nc2CS1 + ClCl = ClC1CSCc2n[nH]nc21 + Cl | chlorination of a saturated carbon | -27.9 | -27.4 |
| C1Cc2n[nH]nc2CS1 + OO = O=S1CCc2n[nH]nc2C1 + O | oxidation of the sulfur atom with hydrogen peroxide | -51.5 | -50.1 |
| C1Cc2n[nH]nc2CS1 + ClCl = ClC1SCCc2n[nH]nc21 + Cl | chlorination of a saturated carbon | -27.9 | -27.3 |